# Conformers (computed, isolated molecules, atoms numbered as in the SMILES, hydrogens last, ±0.004 eV)

## CC(C)[C@@H]1CN[C@@]2(N(N)CC(=O)c3ncc[nH]3)CC[C@@H](F)[C@H]12

conformer: shape, ΔE (eV)
1: C1-C2-C4-C5 -176°; N6-C7-N8-N9 -172°; C7-N8-N9-H34 156°; C7-N8-C10-C11 -162°; N8-C10-C11-O12 0°, 0.000
2: C1-C2-C4-C5 -178°; N6-C7-N8-N9 -166°; C7-N8-N9-H34 -96°; C7-N8-C10-C11 88°; N8-C10-C11-O12 -3°; hydrogen bond N9-H···O12 2.17 Å, 0.076
3: C1-C2-C4-C5 -176°; N6-C7-N8-N9 51°; C7-N8-N9-H34 87°; C7-N8-C10-C11 158°; N8-C10-C11-O12 73°, 0.088
4: C1-C2-C4-C5 -55°; N6-C7-N8-N9 -179°; C7-N8-N9-H34 147°; C7-N8-C10-C11 68°; N8-C10-C11-O12 74°; hydrogen bond N9-H···O12 2.19 Å; hydrogen bond N17-H···N6 1.95 Å, 0.110
5: C1-C2-C4-C5 -167°; N6-C7-N8-N9 -180°; C7-N8-N9-H34 -101°; C7-N8-C10-C11 49°; N8-C10-C11-O12 -102°; hydrogen bond N6-H···O12 2.24 Å; hydrogen bond N9-H···N14 2.14 Å, 0.150

## CC(C)[C@@H]1CN[C@@]2(N(N)CC(=O)c3ncc[nH]3)CC[C@H](F)[C@@H]12

1: C1-C2-C4-C5 -67°; N6-C7-N8-N9 60°; C7-N8-N9-H34 -162°; C7-N8-C10-C11 122°; N8-C10-C11-O12 -112°; hydrogen bond N9-H···N14 2.23 Å, 0.000
2: C1-C2-C4-C5 53°; N6-C7-N8-N9 61°; C7-N8-N9-H34 -160°; C7-N8-C10-C11 166°; N8-C10-C11-O12 11°; hydrogen bond N9-H···O12 2.26 Å; hydrogen bond N9-H···N6 2.17 Å, 0.147
3: C1-C2-C4-C5 59°; N6-C7-N8-N9 -61°; C7-N8-N9-H34 89°; C7-N8-C10-C11 -65°; N8-C10-C11-O12 -75°; hydrogen bond N9-H···O12 2.19 Å, 0.147
4: C1-C2-C4-C5 -58°; N6-C7-N8-N9 -46°; C7-N8-N9-H34 -101°; C7-N8-C10-C11 -159°; N8-C10-C11-O12 82°, 0.157
5: C1-C2-C4-C5 56°; N6-C7-N8-N9 -174°; C7-N8-N9-H34 147°; C7-N8-C10-C11 78°; N8-C10-C11-O12 6°; hydrogen bond N9-H···O12 2.20 Å, 0.165